# Geometry (calculated, gas phase, Å, at the energy minimum)

## COC/N=C\C=C\CC(=O)O, C7H11NO3

22
COC/N=C\C=C\CC(=O)O
C 0.415 0.412 -0.185
C -1.697 0.275 1.755
H 4.629 -1.741 -2.819
C 1.342 0.555 -1.138
N -1.916 0.874 0.453
O -2.818 0.426 2.572
H -0.878 0.767 2.281
C -3.929 -0.302 2.090
H -3.697 -1.371 2.043
H -4.223 0.043 1.098
H -4.742 -0.141 2.791
C 3.215 -0.678 -2.227
C 2.749 0.075 -1.007
H 0.666 -0.090 0.741
H 1.080 1.044 -2.069
O 4.382 -1.309 -1.992
H -1.463 -0.793 1.634
H -1.143 1.381 -1.339
H 2.884 -0.552 -0.128
C -0.946 0.917 -0.374
O 2.654 -0.712 -3.289
H 3.435 0.920 -0.893

Rotational constants (GHz): 3.730, 0.298, 0.292

## CC[C@@H]1CS[C@@H](/C=N/c2cncnc2)[C@H]2CNCN[C@@H]12, C14H21N5S

41
CC[C@@H]1CS[C@@H](/C=N/c2cncnc2)[C@H]2CNCN[C@@H]12
H 3.382 -0.131 2.527
H -0.562 -1.193 1.956
C -0.932 -0.108 -1.980
C 0.124 -0.362 1.762
H -0.090 -0.853 -7.738
H 1.675 0.710 -1.149
H 0.130 1.757 2.159
N -0.487 0.359 -6.125
H -1.841 0.205 -2.505
H -1.142 1.706 4.249
C -0.978 -0.015 -0.486
C 0.482 -1.737 -4.683
H -0.844 -1.339 4.181
N 1.381 -0.676 2.448
H -2.308 2.082 2.188
H -2.389 -0.508 3.973
H 1.647 -1.626 2.218
N 2.699 0.381 0.634
C 1.468 0.710 -0.082
C -1.392 -0.426 4.406
H -2.558 0.368 1.853
H 1.173 1.724 0.193
C -1.861 1.200 1.729
N 0.077 -0.571 -2.602
H 0.679 -1.265 -0.093
C -0.642 0.800 3.897
C -0.510 0.899 2.372
C 0.338 -0.276 0.237
N 0.445 -1.833 -6.009
C 2.465 0.222 2.059
H -1.510 -0.373 5.488
C -0.051 -0.779 -6.660
H 0.891 -2.574 -4.130
C -0.449 0.435 -4.795
H 2.245 1.210 2.468
H 0.358 0.800 4.329
S -1.734 1.575 -0.034
C 0.010 -0.616 -4.005
H -1.704 -0.775 -0.164
H -0.766 1.368 -4.344
H 3.083 -0.477 0.257

Rotational constants (GHz): 0.707, 0.147, 0.133

## O=C(O)CC/N=C/CCl, C5H8ClNO2

17
O=C(O)CC/N=C/CCl
H -0.143 2.404 -2.034
H -1.402 -0.602 0.981
C -0.676 1.486 -2.271
H -0.120 0.898 -2.992
N -0.440 -0.466 -0.908
H 2.757 0.559 2.354
C -0.944 0.689 -1.040
O 0.612 0.930 1.715
C -0.709 -1.157 0.342
C 1.187 -0.123 1.612
Cl -2.224 1.978 -3.019
C 0.596 -1.398 1.078
H 1.325 -1.878 0.428
H -1.571 1.153 -0.275
O 2.466 -0.291 2.001
H -1.154 -2.121 0.097
H 0.440 -2.061 1.931

Rotational constants (GHz): 3.459, 0.507, 0.472

## C[C@@H]1C[C@@H](F)OC1=O, C5H7FO2

15
C[C@@H]1C[C@@H](F)OC1=O
O 1.886 1.444 -0.751
H 0.348 -1.024 -1.985
H -1.576 -0.274 -0.578
H 0.999 -0.681 0.984
H 0.571 -2.340 -0.828
C 0.854 -1.317 -1.066
C -1.077 1.186 0.904
C -1.008 -0.224 0.352
C 0.480 -0.384 0.069
H -2.009 1.721 0.754
H 1.926 -1.283 -1.246
H -1.417 -0.942 1.057
F -0.829 1.165 2.257
O -0.053 1.907 0.280
C 0.907 1.047 -0.202

Rotational constants (GHz): 3.293, 1.870, 1.361

## CC(C)(C)[C@@H]1C(=O)N[C@H]1c1ccc(N)cc1, C13H18N2O

34
CC(C)(C)[C@@H]1C(=O)N[C@H]1c1ccc(N)cc1
N 1.481 0.713 -1.653
H -0.675 4.186 1.191
O 0.306 0.234 -3.637
C 0.994 0.129 -0.401
H -0.026 2.654 -0.620
C 0.652 1.097 0.692
C -0.788 -2.461 0.105
C 0.107 2.349 0.410
C -1.556 -2.239 -2.263
N -0.409 3.742 3.793
H 0.662 -3.763 -1.807
H 2.311 1.239 -1.874
H 0.016 -2.287 0.822
C 0.498 0.194 -2.449
H -1.318 -1.858 -3.256
H 1.253 -0.224 2.271
C 0.456 1.599 3.055
H -1.107 4.423 3.547
H -2.474 -1.756 -1.923
H 1.119 -2.365 -2.780
H 1.656 -0.647 -0.016
H 1.695 -2.519 -1.114
H -1.743 -3.311 -2.335
C -0.096 2.847 2.768
H -1.129 0.051 -0.990
C 0.844 -2.689 -1.776
C 0.824 0.741 2.027
C -0.410 -1.965 -1.289
H -1.682 -1.953 0.470
C -0.261 3.214 1.429
H -0.621 3.304 4.674
H 0.605 1.305 4.086
C -0.193 -0.454 -1.236
H -0.992 -3.533 0.082

Rotational constants (GHz): 1.062, 0.290, 0.258